## Conformers (computed, gas phase, atoms numbered as in the SMILES, hydrogens last, from a machine-learned potential, ±0.4 kJ/mol)

### CCC[C@@H](O)[C@@H](O)CO

conformer: shape, energy above the lowest (kJ/mol)
1: C1-C2-C3-C4 -178°; C2-C3-C4-O5 64°; C3-C4-O5-H18 68°; C3-C4-C6-O7 -176°; C4-C6-O7-H20 35°; hydrogen bond O5-H···O9 1.98 Å; hydrogen bond O7-H···O5 2.15 Å, 0.0
2: C1-C2-C3-C4 -58°; C2-C3-C4-O5 176°; C3-C4-O5-H18 67°; C3-C4-C6-O7 -176°; C4-C6-O7-H20 36°; hydrogen bond O5-H···O9 1.99 Å; hydrogen bond O7-H···O5 2.14 Å, 3.8
3: C1-C2-C3-C4 180°; C2-C3-C4-O5 61°; C3-C4-O5-H18 -165°; C3-C4-C6-O7 -62°; C4-C6-O7-H20 -46°; hydrogen bond O7-H···O5 2.29 Å, 5.3
4: C1-C2-C3-C4 -57°; C2-C3-C4-O5 87°; C3-C4-O5-H18 -61°; C3-C4-C6-O7 167°; C4-C6-O7-H20 90°; hydrogen bond O7-H···O9 2.17 Å; hydrogen bond O9-H···O5 1.97 Å, 7.3
5: C1-C2-C3-C4 61°; C2-C3-C4-O5 60°; C3-C4-O5-H18 -53°; C3-C4-C6-O7 59°; C4-C6-O7-H20 160°; hydrogen bond O7-H···O9 2.19 Å, 8.0

### C#CC[C@@H](C=C)OCC=C

1: C2-C3-C4-C5 64°; C3-C4-C5-C6 -120°; C3-C4-O7-C8 170°; C4-O7-C8-C9 -68°; O7-C8-C9-C10 125°, 0.0
2: C2-C3-C4-C5 64°; C3-C4-C5-C6 -118°; C3-C4-O7-C8 168°; C4-O7-C8-C9 179°; O7-C8-C9-C10 -1°, 1.7
3: C2-C3-C4-C5 61°; C3-C4-C5-C6 109°; C3-C4-O7-C8 157°; C4-O7-C8-C9 177°; O7-C8-C9-C10 -128°, 3.5
4: C2-C3-C4-C5 174°; C3-C4-C5-C6 -119°; C3-C4-O7-C8 167°; C4-O7-C8-C9 -177°; O7-C8-C9-C10 2°, 3.7
5: C2-C3-C4-C5 60°; C3-C4-C5-C6 108°; C3-C4-O7-C8 157°; C4-O7-C8-C9 174°; O7-C8-C9-C10 124°, 4.3